Enthalpies of isomers of C6H9NS (computed, gas phase, 298.15 K, from a machine-learned potential, ±0.008 eV)

isomer: enthalpy above the lowest of these (eV)
- S/N=C/C=C\C1CC1: 0.168
- S/N=C\C=C/C1CC1: 0.105
- S/N=C\C=C\C1CC1: 0.094
- S/N=C/C=C/C1CC1: 0.000